Deprotonation enthalpies, computed (gas phase, 298.15 K, ±2 kJ/mol)

CC(=O)OCC#CCC(=O)O

| ion formed | atom | deprotonation enthalpy (kJ/mol) |
| --- | --- | --- |
| CC(=O)OCC#CCC(=O)[O-] | O | 1414.1 |
| CC(=O)OCC#C[CH-]C(=O)O | C | 1445.7 |
| [CH2-]C(=O)OCC#CCC(=O)O | C | 1473.0 |

CC(=O)OCC#CCC(C)C

| ion formed | atom | deprotonation enthalpy (kJ/mol) |
| --- | --- | --- |
| [CH2-]C(=O)OCC#CCC(C)C | C | 1547.3 |

CC(=O)OCC#CCC(N)=O

| ion formed | atom | deprotonation enthalpy (kJ/mol) |
| --- | --- | --- |
| CC(=O)OCC#C[CH-]C(N)=O | C | 1478.5 |
| [CH2-]C(=O)OCC#CCC(N)=O | C | 1492.1 |
| CC(=O)OCC#CCC([NH-])=O | N | 1500.5 |